Computed isomers of C4H7N3 (gas phase, 298.15 K, machine-learned potential, ±0.3 kcal/mol)

isomer,enthalpy above the lowest of these (kcal/mol)
Cc1nc(N)c[nH]1,0.0
Cc1n[nH]c(C)n1,1.5
Cc1cc(N)n[nH]1,11.1
CCn1cncn1,12.0
N#CC[C@H]1N[C@@H]1N,34.5
C/C=C/CN=[N+]=[N-],58.2